# Conformers (computed, isolated molecules, atoms numbered as in the SMILES, hydrogens last, ±0.4 kJ/mol)

## COC(=O)c1cccc2ncncc12

conformer: shape | relative energy (kJ/mol)
1: C1-O2-C3-O4 0°; O2-C3-C5-C6 3° | 0.0
2: C1-O2-C3-O4 0°; O2-C3-C5-C6 156° | 3.9

## COC(=O)c1cccc2nnc(NC(=O)[C@@H]3CCCOC3)cc12

1: C1-O2-C3-O4 1°; O2-C3-C5-C6 13°; N11-C12-N13-C14 177°; C12-N13-C14-O15 0°; N13-C14-C16-C17 96°; C14 on C16 axial; hydrogen bond N13-H···O20 2.00 Å | 0.0
2: C1-O2-C3-O4 1°; O2-C3-C5-C6 15°; N11-C12-N13-C14 179°; C12-N13-C14-O15 2°; N13-C14-C16-C17 -140°; C14 on C16 equatorial | 5.2
3: C1-O2-C3-O4 -1°; O2-C3-C5-C6 162°; N11-C12-N13-C14 -178°; C12-N13-C14-O15 1°; N13-C14-C16-C17 3°; C14 on C16 equatorial | 8.6
4: C1-O2-C3-O4 0°; O2-C3-C5-C6 -11°; N11-C12-N13-C14 179°; C12-N13-C14-O15 1°; N13-C14-C16-C17 3°; C14 on C16 equatorial | 9.5
5: C1-O2-C3-O4 1°; O2-C3-C5-C6 19°; N11-C12-N13-C14 -176°; C12-N13-C14-O15 -1°; N13-C14-C16-C17 59°; C14 on C16 equatorial | 12.0

## COC(=O)c1cccc2onc([C@@H](O)[C@@H]3C[C@@H]4CCNC[C@H]4C3)c12

1: C1-O2-C3-O4 -2°; O2-C3-C5-C6 -22°; N11-C12-C13-O14 -105°; C12-C13-O14-H32 -76°; C12-C13-C15-C16 -177°; C16 on C17 equatorial; C23 on C22 equatorial; hydrogen bond O14-H···O4 1.91 Å | 0.0
2: C1-O2-C3-O4 2°; O2-C3-C5-C6 26°; N11-C12-C13-O14 116°; C12-C13-O14-H32 68°; C12-C13-C15-C16 -178°; C16 on C17 equatorial; C23 on C22 equatorial; hydrogen bond O14-H···O4 1.82 Å | 1.0
3: C1-O2-C3-O4 -4°; O2-C3-C5-C6 149°; N11-C12-C13-O14 -10°; C12-C13-O14-H32 14°; C12-C13-C15-C16 -60°; C16 on C17 equatorial; C23 on C22 equatorial; hydrogen bond O14-H···N11 2.05 Å | 5.1
4: C1-O2-C3-O4 -4°; O2-C3-C5-C6 148°; N11-C12-C13-O14 -9°; C12-C13-O14-H32 9°; C12-C13-C15-C16 -60°; C16 on C17 equatorial; C23 on C22 equatorial; hydrogen bond O14-H···N11 2.03 Å | 6.1
5: C1-O2-C3-O4 -1°; O2-C3-C5-C6 -29°; N11-C12-C13-O14 -31°; C12-C13-O14-H32 37°; C12-C13-C15-C16 63°; C16 on C17 equatorial; C23 on C22 equatorial; hydrogen bond O14-H···N11 2.19 Å | 9.4

## COC(=O)c1cccc2onc([C@@H](O)[C@@H]3C[C@H]4CCNC[C@@H]4C3)c12

1: C1-O2-C3-O4 2°; O2-C3-C5-C6 27°; N11-C12-C13-O14 116°; C12-C13-O14-H32 67°; C12-C13-C15-C16 171°; C16 on C17 equatorial; C23 on C22 equatorial; hydrogen bond O14-H···O4 1.83 Å | 0.0
2: C1-O2-C3-O4 -2°; O2-C3-C5-C6 -21°; N11-C12-C13-O14 -104°; C12-C13-O14-H32 -78°; C12-C13-C15-C16 177°; C16 on C17 equatorial; C23 on C22 equatorial; hydrogen bond O14-H···O4 1.92 Å | 0.8
3: C1-O2-C3-O4 -2°; O2-C3-C5-C6 -18°; N11-C12-C13-O14 -111°; C12-C13-O14-H32 -78°; C12-C13-C15-C16 -74°; C16 on C17 equatorial; C23 on C22 equatorial; hydrogen bond O14-H···O4 1.86 Å | 2.5
4: C1-O2-C3-O4 -2°; O2-C3-C5-C6 150°; N11-C12-C13-O14 -10°; C12-C13-O14-H32 12°; C12-C13-C15-C16 -67°; C16 on C17 equatorial; C23 on C22 equatorial; hydrogen bond O14-H···N11 2.04 Å | 6.7
5: C1-O2-C3-O4 -2°; O2-C3-C5-C6 153°; N11-C12-C13-O14 -37°; C12-C13-O14-H32 42°; C12-C13-C15-C16 175°; C16 on C17 equatorial; C23 on C22 equatorial | 11.4